## Computed electron affinities of radicals (gas phase, 298.15 K, ±0.02 eV)

radical	anion	electron affinity (eV)
C[CH]C(=O)OCC#N	C[CH-]C(=O)OCC#N	2.054
CCC(=O)O[CH]C#N	CCC(=O)O[CH-]C#N	1.731